# Computed vibrations (gas phase, harmonic)

## CO/C=C/C=C\C=C\NC(C)=O, C9H13NO2

Harmonic vibrations (cm^-1): 34, 38, 49, 57, 96, 119, 156, 171, 220, 259, 270, 290, 343, 344, 403, 497, 500, 526, 600, 621, 632, 692, 774, 836, 850, 939, 956, 970, 984, 997, 1006, 1057, 1068, 1172, 1184, 1194, 1215, 1246, 1251, 1268, 1296, 1310, 1330, 1362, 1405, 1444, 1475, 1479, 1496, 1503, 1516, 1535, 1639, 1689, 1704, 1764, 3020, 3056, 3088, 3134, 3150, 3155, 3159, 3162, 3173, 3196, 3208, 3219, 3646
Zero-point energy: 130.4 kcal/mol
Entropy at 298.15 K (vibrations below 60 cm^-1 counted as 60): 494.9 J/(mol K)
Rotational constants (GHz): 2.394, 0.249, 0.226

## C[C@@H]1SC[C@@H]2CCC[C@@H](CN)[C@@H]2[C@@H]1C(C)(C)C, C15H29NS

Harmonic vibrations (cm^-1): 62, 67, 87, 125, 132, 161, 181, 195, 214, 218, 233, 247, 256, 260, 279, 281, 289, 320, 328, 333, 353, 371, 395, 404, 424, 446, 483, 510, 543, 570, 694, 714, 722, 758, 763, 792, 810, 828, 843, 869, 896, 899, 938, 943, 946, 956, 961, 979, 1007, 1022, 1034, 1038, 1041, 1051, 1076, 1092, 1099, 1105, 1130, 1154, 1163, 1181, 1185, 1215, 1220, 1239, 1256, 1262, 1269, 1286, 1295, 1308, 1314, 1330, 1334, 1347, 1364, 1366, 1374, 1378, 1385, 1396, 1398, 1401, 1404, 1415, 1421, 1427, 1431, 1471, 1485, 1493, 1493, 1496, 1500, 1506, 1507, 1515, 1519, 1520, 1524, 1531, 1657, 2986, 2992, 3008, 3017, 3023, 3028, 3030, 3040, 3043, 3052, 3054, 3057, 3062, 3066, 3074, 3080, 3084, 3096, 3102, 3104, 3105, 3110, 3116, 3124, 3125, 3145, 3150, 3499, 3589
Zero-point energy: 266.6 kcal/mol
Entropy at 298.15 K (vibrations below 60 cm^-1 counted as 60): 558.1 J/(mol K)
Rotational constants (GHz): 0.484, 0.428, 0.289

## CC(=O)Nc1cccc(C(=O)O)c1C(=O)O, C10H9NO5

Harmonic vibrations (cm^-1): 20, 33, 40, 70, 99, 108, 143, 162, 194, 246, 256, 293, 331, 365, 376, 431, 499, 539, 542, 584, 593, 605, 630, 643, 670, 710, 723, 769, 776, 799, 812, 841, 909, 940, 1001, 1010, 1032, 1059, 1082, 1136, 1168, 1202, 1220, 1242, 1270, 1320, 1326, 1385, 1396, 1406, 1471, 1483, 1497, 1506, 1574, 1636, 1642, 1766, 1777, 1803, 3056, 3131, 3170, 3200, 3225, 3257, 3561, 3767, 3772
Zero-point energy: 116.2 kcal/mol
Entropy at 298.15 K (vibrations below 60 cm^-1 counted as 60): 512.5 J/(mol K)
Rotational constants (GHz): 0.976, 0.370, 0.281